**Computed proton affinities (gas phase, 298.15 K, machine-learned potential, ±2 kJ/mol)**

CN(C)c1ccncc1[N+](=O)[O-]

ion formed,atom,proton affinity (kJ/mol)
CN(C)c1cc[nH+]cc1[N+](=O)[O-],N,953
C[NH+](C)c1ccncc1[N+](=O)[O-],N,901

Cc1ccc(C(Cl)CCP(C)C)cc1

ion formed,atom,proton affinity (kJ/mol)
Cc1ccc(C(Cl)CC[PH+](C)C)cc1,P,977

N#CCC(O)(O)CCCO

ion formed,atom,proton affinity (kJ/mol)
N#CCC(O)(O)CCC[OH2+],O,868
[NH+]#CCC(O)(O)CCCO,N,837

CC(=O)NCN(C)C(=O)CO

ion formed,atom,proton affinity (kJ/mol)
CC(=O)NCN(C)C(=[OH+])CO,O,920
CC(=[OH+])NCN(C)C(=O)CO,O,918
CC(=O)NCN(C)C(=O)C[OH2+],O,861

C=NOC(=O)CSC

ion formed,atom,proton affinity (kJ/mol)
C=NOC(=[OH+])CSC,O,854
C=[NH+]OC(=O)CSC,N,852
C=NOC(=O)C[SH+]C,S,843

NC(=O)CCCC(F)(F)F

ion formed,atom,proton affinity (kJ/mol)
NC(=[OH+])CCCC(F)(F)F,O,872

CSc1ccnc(C(F)(F)F)c1

ion formed,atom,proton affinity (kJ/mol)
CSc1cc[nH+]c(C(F)(F)F)c1,N,917
C[SH+]c1ccnc(C(F)(F)F)c1,S,775